**Computed geometry (isolated molecules, Å, at the energy minimum)**

22
C8H14
C 1.6108 -0.8465 0.2768
H -2.9279 -0.7403 0.4813
C -0.2784 0.2341 -0.6661
C -2.1181 -0.1092 0.8444
H -0.4710 -0.6700 -1.2596
H -1.4458 1.8504 0.1289
H 2.3207 -0.9309 1.0983
C 0.8973 0.9738 -1.2803
H 1.4459 -1.8495 -0.1226
H 0.4704 0.6714 1.2642
H -0.8382 -1.0949 2.3578
H 0.8358 1.0840 -2.3618
C 2.1178 0.1088 -0.8446
C -1.6107 0.8489 -0.2741
C 0.2786 -0.2315 0.6684
H 2.9278 0.7406 -0.4828
H 2.5144 -0.4595 -1.6847
H -2.5144 0.4566 1.6864
H -0.9638 -1.9727 0.8375
C -0.8971 -0.9753 1.2773
H -2.3201 0.9366 -1.0955
H 0.9659 1.9749 -0.8493

Structure: C1C[C@@H]2CCC[C@H]2C1

21
C7H6ClN5OS
H 3.0194 -4.5273 0.5951
S 2.3191 0.6491 -0.5533
O -3.0394 1.8489 -1.4911
C -2.8140 1.8236 -0.2963
N 4.0190 -2.7940 0.1921
H -1.9330 -0.0572 0.1673
C 2.8830 -3.4817 0.3611
C -1.6344 0.9887 0.2034
Cl -1.1900 1.3059 1.9090
N -3.5717 2.4457 0.6248
H -0.7712 1.1101 -1.7249
N 0.3732 -1.0523 -0.1573
C 2.7269 -0.9943 -0.1965
H -4.3597 2.9763 0.3023
C 1.5482 -1.7512 -0.0132
C -0.4279 1.2022 -0.6930
N 1.6255 -3.0379 0.2758
H -3.3197 2.4472 1.5945
N 3.9431 -1.4965 -0.0986
C 0.6368 0.1851 -0.4397
H -0.0332 2.2096 -0.5615

Structure: NC(=O)[C@H](Cl)Cc1nc2ncnnc2s1